## Calculated bond strengths (isolated molecules, 298.15 K, some bonds left out, ±2 kJ/mol)

### COC(O)C(=O)OCC=O

| bond | radicals formed | bond dissociation enthalpy (kJ/mol) |
| --- | --- | --- |
| C-O | [CH3] (methyl radical) + [O]C(O)C(=O)OCC=O | 357 |
| C-O | C[O] (methoxy radical) + O=CCOC(=O)[CH]O | 316 |
| C-O | CO[CH]C(=O)OCC=O + [OH] (hydroxyl radical) | 378 |
| C-C | CO[CH]O + O=[C]OCC=O | 377 |
| C-O | COC(O)[C]=O + [O]CC=O | 425 |
| C-C | [CH2]OC(=O)C(O)OC + [CH]=O (formyl radical) | 339 |
| C-H | [CH2]OC(O)C(=O)OCC=O + [H] (hydrogen atom) | 409 |
| C-H | CO[C](O)C(=O)OCC=O + [H] (hydrogen atom) | 355 |
| O-H | COC([O])C(=O)OCC=O + [H] (hydrogen atom) | 460 |
| C-H | COC(O)C(=O)O[CH]C=O + [H] (hydrogen atom) | 373 |
| C-H | COC(O)C(=O)OC[C]=O + [H] (hydrogen atom) | 375 |

### C1CCC2CNCCCC2C1

| bond | radicals formed | bond dissociation enthalpy (kJ/mol) |
| --- | --- | --- |
| C-H | [CH]1CCC2CNCCCC2C1 + [H] (hydrogen atom) | 408 |
| C-H | [CH]1CCC2CCCNCC2C1 + [H] (hydrogen atom) | 413 |
| C-H | [CH]1CCCC2CCCNCC12 + [H] (hydrogen atom) | 407 |
| C-H | C1CCC2CCCNC[C]2C1 + [H] (hydrogen atom) | 393 |
| C-H | [CH]1NCCCC2CCCCC12 + [H] (hydrogen atom) | 370 |
| N-H | C1CCC2C[N]CCCC2C1 + [H] (hydrogen atom) | 390 |
| C-H | [CH]1CCC2CCCCC2CN1 + [H] (hydrogen atom) | 375 |
| C-H | [CH]1CNCC2CCCCC2C1 + [H] (hydrogen atom) | 393 |
| C-H | [CH]1CCNCC2CCCCC12 + [H] (hydrogen atom) | 399 |
| C-H | C1CCC2CNCCC[C]2C1 + [H] (hydrogen atom) | 392 |
| C-H | [CH]1CCCC2CNCCCC12 + [H] (hydrogen atom) | 408 |

### FC1Cc2n[nH]nc2S1

| bond | radicals formed | bond dissociation enthalpy (kJ/mol) |
| --- | --- | --- |
| C-F | [F] (fluorine atom) + [CH]1Cc2n[nH]nc2S1 | 440 |
| C-H | F[C]1Cc2n[nH]nc2S1 + [H] (hydrogen atom) | 404 |
| C-H | FC1[CH]c2n[nH]nc2S1 + [H] (hydrogen atom) | 376 |
| N-H | FC1CC2=N[N]N=C2S1 + [H] (hydrogen atom) | 417 |